Computed positions (Å), relaxed molecules. Atoms in no particular order

Positions:
H1 -1.437 0.610 0.070
H2 1.295 0.991 0.204
H3 -0.213 -0.519 2.625
H4 1.035 -0.399 -3.151
Si5 0.984 0.738 -2.218
O6 0.206 -2.005 -0.259
H7 -1.627 -2.043 0.431
F8 -0.003 1.400 2.042
H9 -0.332 1.397 -2.313
H10 2.046 1.707 -2.539
C11 -1.066 -0.241 0.651
H12 2.205 -0.407 -0.432
C13 1.254 0.123 -0.453
C14 -0.762 0.238 2.066
O15 -2.049 -1.233 0.752
H16 -1.703 0.453 2.566
C17 0.169 -0.809 -0.041

Bonds of each atom but hydrogen, with their lengths:
Si5: H4 1.472, H9 1.475, H10 1.473, C13 1.888
O6: C17 1.216
F8: C14 1.388
C11: H1 1.095, C14 1.524, O15 1.400, C17 1.525
C13: H2 1.089, Si5 1.888, H12 1.089, C17 1.488
C14: H3 1.089, F8 1.388, C11 1.524, H16 1.087
O15: H7 0.968, C11 1.400
C17: O6 1.216, C11 1.525, C13 1.488

Double bond: O6=C17

C11 [C@@H]: H1, O15, C14 clockwise seen from C17

SMILES: O=C(C[SiH3])[C@@H](O)CF

Atoms in the order of the SMILES: O6, C17, C13, Si5, C11, O15, C14, F8

Positions:
Si1 -0.875 -2.228 1.919
C2 -0.075 2.199 -1.025
H3 -1.792 -1.273 2.558
O4 1.242 2.408 -1.359
H5 -1.188 -3.576 2.444
C6 -0.580 -0.023 -0.345
H7 -0.265 2.363 0.036
H8 1.935 1.994 0.553
O9 -0.328 0.227 0.812
H10 -0.674 2.845 -1.656
H11 -1.208 -1.461 -1.874
H12 3.147 2.154 -0.746
C13 -1.021 -1.352 -0.814
H14 2.154 0.688 -0.630
C15 2.165 1.769 -0.489
H16 -1.499 -3.304 -0.333
O17 -0.498 0.860 -1.354
C18 -1.171 -2.350 0.068
H19 0.532 -1.939 2.237

Bonds of each atom but hydrogen, with their lengths:
Si1: H3 1.470, H5 1.480, C18 1.878, H19 1.471
C2: O4 1.375, H7 1.090, H10 1.084, O17 1.442
O4: C2 1.375, C15 1.420
C6: O9 1.210, C13 1.477, O17 1.343
O9: C6 1.210
C13: C6 1.477, H11 1.082, C18 1.340
C15: O4 1.420, H8 1.091, H12 1.086, H14 1.090
O17: C2 1.442, C6 1.343
C18: Si1 1.878, C13 1.340, H16 1.086

Double bonds: C6=O9, C13=C18

C13=C18 Z: C6 and Si1 on the same side

SMILES: COCOC(=O)/C=C\[SiH3]

Atoms in the order of the SMILES: C15, O4, C2, O17, C6, O9, C13, C18, Si1

Positions:
H1 0.950 1.387 3.571
O2 -1.037 -1.488 -2.160
C3 1.505 -0.166 -0.703
H4 -1.757 1.669 0.258
H5 -0.807 1.341 3.713
C6 1.397 0.791 0.435
H7 1.280 1.818 0.082
C8 0.017 1.526 3.022
C9 0.067 -1.402 2.089
H10 -0.727 -1.661 2.791
H11 -0.038 2.570 2.711
H12 1.025 -1.590 2.575
C13 -1.679 0.646 0.631
O14 2.130 -1.204 -0.626
C15 0.767 0.192 -1.986
H16 -1.143 -1.677 -4.275
H17 -1.767 -0.038 -0.215
Si18 -0.082 0.375 1.556
H19 1.492 0.691 -2.637
H20 -2.529 0.471 1.293
H21 0.932 -1.819 -2.853
C22 0.220 -1.025 -2.667
H23 -0.005 -2.070 1.230
H24 -0.037 0.900 -1.787
C25 -0.985 -0.953 -3.487
H26 2.294 0.714 1.052
H27 -1.483 0.001 -3.611

Bonds of each atom but hydrogen, with their lengths:
O2: C22 1.432, C25 1.432
C3: C6 1.491, O14 1.214, C15 1.523
C6: C3 1.491, H7 1.092, Si18 1.902, H26 1.091
C8: H1 1.091, H5 1.091, H11 1.091, Si18 1.866
C9: H10 1.091, H12 1.091, Si18 1.861, H23 1.091
C13: H4 1.092, H17 1.091, Si18 1.865, H20 1.091
O14: C3 1.214
C15: C3 1.523, H19 1.095, C22 1.498, H24 1.090
Si18: C6 1.902, C8 1.866, C9 1.861, C13 1.865
C22: O2 1.432, C15 1.498, H21 1.083, C25 1.459
C25: O2 1.432, H16 1.082, C22 1.459, H27 1.083

Double bond: C3=O14

SMILES: C[Si](C)(C)CC(=O)C[C@@H]1CO1

Atoms in the order of the SMILES: C8, Si18, C9, C13, C6, C3, O14, C15, C22, C25, O2

Positions:
C1 -0.052 0.977 -0.787
C2 0.854 -1.268 0.901
O3 -0.480 -0.327 -0.893
H4 -1.125 -0.476 1.072
H5 -0.214 2.899 -1.650
H6 1.547 -1.789 0.250
C7 -0.542 1.874 -1.640
C8 -0.515 -1.027 0.351
H9 -1.689 0.646 -2.483
O10 -1.476 1.581 -2.584
H11 -1.007 -1.970 0.124
C12 1.231 -0.883 2.119
H13 2.220 -1.093 2.497
H14 0.549 -0.354 2.772
H15 0.699 1.210 -0.049

Bonds of each atom but hydrogen, with their lengths:
C1: O3 1.377, C7 1.331, H15 1.078
C2: H6 1.084, C8 1.495, C12 1.332
O3: C1 1.377, C8 1.428
C7: C1 1.331, H5 1.076, O10 1.360
C8: C2 1.495, O3 1.428, H4 1.093, H11 1.088
O10: C7 1.360, H9 0.964
C12: C2 1.332, H13 1.079, H14 1.082

Double bonds: C1=C7, C2=C12

C1=C7 Z: O3 and O10 on the same side

SMILES: C=CCO/C=C\O

Atoms in the order of the SMILES: C12, C2, C8, O3, C1, C7, O10

Positions:
H1 -2.925 2.036 2.976
C2 1.803 0.646 -0.038
H3 1.167 0.780 1.962
H4 2.346 -1.093 -2.945
H5 1.467 -2.492 -1.220
C6 0.127 -0.165 -1.676
C7 1.546 0.249 -1.456
O8 -1.370 0.886 1.293
H9 -0.167 -0.366 -2.701
C10 -0.762 -0.336 -0.699
C11 -0.439 -0.087 0.740
O12 -2.897 -0.750 1.531
H13 2.779 1.061 0.184
H14 -4.369 1.070 2.566
C15 2.514 -0.879 -1.889
H16 -0.572 -1.004 1.317
H17 -1.769 -0.668 -0.913
C18 -2.575 0.405 1.648
C19 0.923 0.486 0.949
H20 -3.668 2.208 1.394
H21 3.538 -0.512 -1.796
C22 -3.447 1.499 2.189
N23 2.408 -2.125 -1.150
H24 2.575 -1.960 -0.165
H25 1.767 1.105 -2.105

Bonds of each atom but hydrogen, with their lengths:
C2: C7 1.495, H13 1.084, C19 1.332
C6: C7 1.494, H9 1.085, C10 1.332
C7: C2 1.495, C6 1.494, C15 1.548, H25 1.097
O8: C11 1.456, C18 1.345
C10: C6 1.332, C11 1.496, H17 1.082
C11: O8 1.456, C10 1.496, H16 1.092, C19 1.492
O12: C18 1.205
C15: H4 1.090, C7 1.548, H21 1.092, N23 1.453
C18: O8 1.345, O12 1.205, C22 1.500
C19: C2 1.332, H3 1.083, C11 1.492
C22: H1 1.086, H14 1.085, C18 1.500, H20 1.088
N23: H5 1.012, C15 1.453, H24 1.013

Double bonds: C2=C19, C6=C10, O12=C18

C7 [C@H]: H25, C15, C2 anticlockwise seen from C6

SMILES: CC(=O)O[C@H]1C=C[C@H](CN)C=C1

Atoms in the order of the SMILES: C22, C18, O12, O8, C11, C10, C6, C7, C15, N23, C2, C19

Positions:
C1 -0.712 0.999 -0.373
C2 0.481 -2.242 -0.040
C3 1.742 0.833 -0.675
O4 1.851 1.943 -1.148
C5 -0.661 2.191 0.579
H6 -1.769 -0.266 1.059
C7 0.640 -0.973 0.437
H8 -1.929 -0.785 -0.624
H9 0.305 -2.450 -1.084
C10 -0.950 1.447 -1.813
H11 0.937 -3.193 3.151
H12 3.564 0.549 -0.779
H13 -0.185 2.138 -2.150
C14 0.814 -2.680 2.213
C15 -1.861 0.082 0.032
H16 -0.966 0.582 -2.476
H17 -1.600 2.740 0.529
N18 0.576 0.234 -0.288
O19 2.811 0.027 -0.480
H20 0.150 2.864 0.312
H21 -2.786 0.650 -0.054
H22 -0.520 1.850 1.606
H23 0.488 -4.285 0.812
H24 -1.921 1.940 -1.872
C25 0.581 -3.224 0.982
S26 0.918 -0.973 2.144

Bonds of each atom but hydrogen, with their lengths:
C1: C5 1.526, C10 1.527, C15 1.525, N18 1.500
C2: C7 1.365, H9 1.079, C25 1.421
C3: O4 1.211, N18 1.367, O19 1.353
O4: C3 1.211
C5: C1 1.526, H17 1.089, H20 1.087, H22 1.091
C7: C2 1.365, N18 1.409, S26 1.729
C10: C1 1.527, H13 1.085, H16 1.090, H24 1.091
C14: H11 1.076, C25 1.366, S26 1.712
C15: C1 1.525, H6 1.088, H8 1.089, H21 1.089
N18: C1 1.500, C3 1.367, C7 1.409
O19: C3 1.353, H12 0.964
C25: C2 1.421, C14 1.366, H23 1.079
S26: C7 1.729, C14 1.712

Double bond: C3=O4
Aromatic bonds: C2:C7, C2:C25, C7:S26, C14:C25, C14:S26

SMILES: CC(C)(C)N(C(=O)O)c1cccs1

Atoms in the order of the SMILES: C15, C1, C10, C5, N18, C3, O4, O19, C7, C2, C25, C14, S26